Isomers (calculated, isolated molecules, 298.15 K, from a machine-learned potential, ±0.2 kcal/mol):

**C5H8ClNO2**

isomer                     ΔH relative to the lowest isomer listed (kcal/mol)
O=C1N[C@@H](CCO)[C@H]1Cl   0.2
O=C1N[C@@H](CCO)[C@@H]1Cl  0.0

**C18H32FN3O**

isomer                                                    ΔH relative to the lowest isomer listed (kcal/mol)
C#C[C@@]12CCCC[C@@H]1N[C@@H](N(C)CF)C[C@](CCO)(N(C)C)C2   3.7
C#C[C@@]12CCCC[C@@H]1N[C@H](N(C)CF)C[C@@](CCO)(N(C)C)C2   2.1
C#C[C@@]12CCCC[C@H]1N[C@@H](N(C)CF)C[C@@](CCO)(N(C)C)C2   1.8
C#C[C@@]12CCCC[C@@H]1N[C@@H](N(C)CF)C[C@@](CCO)(N(C)C)C2  0.0

**C7H9NO2**

isomer                      ΔH relative to the lowest isomer listed (kcal/mol)
CC#C[C@@H](O)[C@@H](O)CC#N  0.0
CC#C[C@@H](O)[C@H](O)CC#N   0.0